Acidities (computed, isolated molecules, 298.15 K, machine-learned potential, ±0.02 eV)

NNC(=S)NC(F)(F)F:

| ion formed | atom | deprotonation enthalpy (eV) |
| --- | --- | --- |
| NNC(=S)[N-]C(F)(F)F | N | 14.171 |
| N[N-]C(=S)NC(F)(F)F | N | 14.317 |
| [NH-]NC(=S)NC(F)(F)F | N | 15.241 |

NC(=O)CC(CO)OC(F)(F)F:

| ion formed | atom | deprotonation enthalpy (eV) |
| --- | --- | --- |
| [NH-]C(=O)CC(CO)OC(F)(F)F | N | 14.782 |

N#CCC(O)C(O)c1ccc(F)cc1:

| ion formed | atom | deprotonation enthalpy (eV) |
| --- | --- | --- |
| N#CCC([O-])C(O)c1ccc(F)cc1 | O | 14.851 |
| N#CCC(O)C([O-])c1ccc(F)cc1 | O | 14.892 |
| N#C[CH-]C(O)C(O)c1ccc(F)cc1 | C | 15.297 |

CC(=O)C(C)CCC1CC1:

| ion formed | atom | deprotonation enthalpy (eV) |
| --- | --- | --- |
| [CH2-]C(=O)C(C)CCC1CC1 | C | 15.798 |
| CC(=O)[C-](C)CCC1CC1 | C | 15.956 |